Cube of single atoms of Al, Cl and H, Al4H6Cl8, calculated

Start (Å):
H (1.81, -0.03, -0.02); Al (3.48, -0.02, -0.11); Cl (3.64, 1.53, 0.16); H (3.56, 3.23, -0.02); Cl (2.38, 3.68, 0.02); Al (0.58, 3.65, -0.02); H (0.01, 2.50, 0.05); Cl (-0.10, -0.14, 2.70); Al (2.60, 0.02, 3.60); H (3.71, 0.53, 3.68); Cl (3.73, 2.36, 3.76); Cl (3.31, 3.69, 3.82); Cl (1.64, 3.66, 3.70); H (0.10, 3.56, 3.72); H (-0.03, 1.83, 3.62); Cl (3.74, 0.02, 1.88); Cl (3.67, 3.77, 1.80); Al (0.02, 3.63, 1.85)

Relaxed: Al4H3Cl5 and 3 HCl
Energy released: 1326 kcal/mol, ±2%

Heated to 2200 K, 1.5 ps at each temperature: AlHCl2, AlHCl, AlCl2, 3 HCl and AlH

---

Cube of single atoms of C and O, C17O2

Start (Å):
C -0.03 -0.02 -0.01
C 1.30 -0.00 -0.03
C 2.59 0.01 0.10
C 2.89 1.17 0.03
C 2.86 2.50 0.00
C 1.61 2.73 0.03
C 0.44 2.62 -0.07
C -0.01 1.88 -0.06
C 0.06 -0.01 2.03
C 1.96 -0.07 2.74
C 2.75 0.42 2.74
C 2.80 1.67 2.63
C 2.45 2.77 2.76
C 1.22 2.74 2.68
C -0.10 2.55 2.86
C 0.01 1.30 2.85
O 2.79 0.01 1.38
C 2.70 2.78 1.45
O -0.04 2.78 1.46

Relaxed: C17O2
Energy released: 62.6 eV, ±2%

Relaxed positions (Å):
C (1.56, 1.79, -3.64); C (2.27, 0.69, -3.50); C (2.60, 0.59, -2.16); C (2.34, 0.59, -0.95); C (1.55, 1.35, -0.01); C (0.58, 2.12, -0.76); C (0.41, 2.49, -1.94); C (0.41, 2.32, -3.30); C (1.84, 1.18, 5.38); C (2.67, 0.47, 4.80); C (3.12, 0.07, 3.46); C (2.21, 0.81, 2.55); C (1.18, 1.68, 2.63); C (0.50, 2.29, 3.72); C (-0.28, 2.98, 4.73); C (0.80, 2.06, 5.04); O (4.01, -0.66, 3.14); C (1.61, 1.28, 1.32); O (-1.14, 3.73, 5.06)

Heated to 2200 K, 1.5 ps at each temperature: C16O and CO

---

Fish of single atoms of Si, Si15

Start (Å):
Si (6.27, 0.02, -0.11); Si (4.37, 1.01, 0.04); Si (2.36, 1.99, 0.01); Si (0.34, 2.96, -0.01); Si (-1.32, 1.85, 0.07); Si (-3.08, 0.40, -0.05); Si (-4.76, -1.12, -0.04); Si (-6.46, -2.26, 0.12); Si (-6.41, 0.06, -0.01); Si (-6.48, 2.32, -0.04); Si (-4.87, 0.95, 0.12); Si (-1.42, -1.92, 0.06); Si (0.37, -2.99, 0.04); Si (2.25, -2.01, -0.03); Si (4.40, -0.96, -0.09)

Relaxed: Si15
Energy released: 432 kcal/mol, ±2%

---

House of single atoms of C and N, C8N8

Start (Å):
N -3.30 0.12 -0.08
C -1.76 0.10 0.03
N -0.21 -0.16 -0.02
C 1.30 0.03 0.12
N 2.88 -0.15 -0.03
C 3.34 1.16 0.00
N 3.37 2.69 0.06
C 3.22 4.21 -0.00
C 2.37 5.41 -0.03
N 1.29 6.54 0.02
C 0.27 7.61 -0.04
N -1.04 6.91 0.03
N -2.09 5.73 -0.00
C -3.14 4.54 0.01
C -3.28 3.15 -0.02
N -3.21 1.62 -0.04

Relaxed: C8N8
Energy released: 697 kcal/mol, ±2%

Heated to 2200 K, 1.5 ps at each temperature: C6N6 and C2N2

---

Pair of linked rings of single atoms of H, O and Si, Si10H6O7

Start (Å):
Si 2.22 1.22 -0.01
O 1.28 2.18 -0.02
O -0.03 2.45 0.14
Si -1.27 2.30 -0.09
Si -2.23 1.26 0.12
H -2.41 0.12 -0.01
H -2.19 -1.17 0.09
Si -1.30 -2.25 -0.01
Si -0.11 -2.42 -0.03
O 1.14 -2.18 -0.01
H 2.19 -1.25 0.03
Si 5.16 0.06 0.01
O 4.69 -0.01 1.28
Si 3.88 -0.03 2.22
Si 2.63 0.03 2.59
H 1.15 -0.09 2.15
O 0.41 0.00 1.32
O 0.19 0.07 0.01
H 0.49 0.02 -1.33
Si 1.27 -0.01 -2.31
O 2.70 0.06 -2.62
Si 3.88 -0.00 -2.11
H 4.70 -0.03 -1.25

Relaxed: Si10H5O7 and H
Energy released: 11664 kJ/mol, ±2%

Relaxed positions (Å):
Si 0.88 0.60 1.46
O 1.91 1.09 0.21
O -0.43 1.57 1.49
Si -1.84 1.81 2.22
Si -3.43 3.39 1.90
H -2.47 3.90 0.83
H -0.51 -2.54 -1.90
Si 0.86 -3.22 -1.91
Si 1.18 -1.56 -0.39
O 2.83 -1.32 0.13
H 3.52 -1.79 -0.36
Si 5.63 0.34 -1.23
O 4.57 0.65 -0.01
Si 3.25 0.40 0.89
Si 2.57 0.38 3.12
H -2.70 0.56 3.86
O -1.92 0.60 3.31
O 0.32 -0.85 0.78
H 0.44 -0.29 -3.58
Si 1.35 -1.06 -2.71
O 2.88 -0.60 -3.04
Si 4.50 -0.48 -3.21
H 5.05 -1.24 -1.71

Heated to 2200 K, 1.5 ps at each temperature: Si10H6O7

---

Tree of single atoms of F, F12

Start (Å):
F -0.03 -0.04 0.01
F 0.00 1.12 -0.03
F -0.02 2.31 0.09
F 0.06 3.54 -0.00
F 0.09 4.66 0.05
F 0.05 5.66 -0.05
F -2.59 2.55 -0.06
F -1.19 2.04 -0.00
F 1.23 2.08 0.07
F 2.37 2.44 0.02
F -1.70 4.48 -0.07
F 1.74 4.55 0.09

Relaxed: 5 F2 (fluorine) and 2 F
Energy released: 6104 kJ/mol, ±2%

Relaxed positions (Å):
F (-0.20, -1.65, 0.21); F (-0.13, -0.28, -0.16); F (-0.06, 2.43, 0.57); F (0.11, 3.42, -0.42); F (0.01, 6.16, 0.07); F (0.07, 7.52, -0.33); F (-4.08, 1.62, -0.19); F (-2.73, 1.92, 0.10); F (2.70, 2.00, 0.24); F (4.10, 2.13, 0.07); F (-2.58, 4.92, -0.07); F (2.79, 5.18, 0.02)